Enthalpies of homolysis of C=CCC=CCOC, computed (isolated molecules, 298.15 K, from a machine-learned potential, ±0.02 eV):

bond,radicals formed,enthalpy of homolysis (eV)
C-H,[CH]=CCC=CCOC + [H],4.825
C-H,C=CCC=[C]COC + [H],4.758
C-H,C=CC[C]=CCOC + [H],4.712
C-H,C=[C]CC=CCOC + [H],4.680
C-C,[CH]=CCC=C + [CH2]OC,4.224
C-H,[CH2]OCC=CCC=C + [H],4.168
C-C,[CH2]C=C + [CH]=CCOC,3.751
C-C,[CH]=C + [CH2]C=CCOC,3.724
C-O,C=CCC=CC[O] + [CH3],3.636
C-H,C=CCC=C[CH]OC + [H],3.512
C-H,C=C[CH]C=CCOC + [H],3.353
C-O,[CH2]C=CCC=C + C[O],3.055